Isomers, calculated (gas phase, 298.15 K)

**C6H12O4S (±2 kJ/mol)**

isomer	ΔH relative to the lowest isomer listed (kJ/mol)
COCCO/C=C/S(C)(=O)=O	33.0
COC[C@@H](O)/C=C/S(C)(=O)=O	0.0

**C13H25N2O3PS2 (±1.3 kJ/mol)**

isomer	ΔH relative to the lowest isomer listed (kJ/mol)
CO[C@@H]1CSC[C@@H]1/N=C(\P(C)C)C1(S(N)(=O)=O)CCCC1	0.0
CO[C@@H]1CSC[C@H]1/N=C(/P(C)C)C1(S(N)(=O)=O)CCCC1	10.2
CO[C@@H]1CSC[C@H]1/N=C(\P(C)C)C1(S(N)(=O)=O)CCCC1	4.3
CO[C@@H]1CSC[C@@H]1/N=C(/P(C)C)C1(S(N)(=O)=O)CCCC1	10.1

**C6H7N3O3 (±2 kJ/mol)**

isomer	ΔH relative to the lowest isomer listed (kJ/mol)
NNc1occc1C(=O)/C=N/O	407.4
OCC[C@@H]1Oc2ncnnc2O1	270.9
O=C(O)NCc1cnc(O)nc1	0.0
C=C(C=O)[C@@H](C)Oc1nnno1	399.6
C=Cc1nc([N+](=O)[O-])c(CN)o1	461.0
COC(=O)c1nnncc1OC	351.6
NC(=O)CC(=O)Nc1ncco1	50.2
OCO/N=C/c1ccnnc1O	363.8

**C10H15F3N2O3 (±1.2 kJ/mol)**

isomer	ΔH relative to the lowest isomer listed (kJ/mol)
COC(=O)[C@@H]1[C@@H](NC(C)=O)CCCN1C(F)(F)F	4.8
COC(=O)[C@@H]1[C@H](NC(C)=O)CCCN1C(F)(F)F	0.0

**C7H8N6O (±1 kJ/mol)**

isomer	ΔH relative to the lowest isomer listed (kJ/mol)
N[C@@H](/C=N\O)c1n[nH]c2nccnc12	2.8
N[C@@H](/C=N/O)c1n[nH]c2nccnc12	0.0

**C5H5FN4O2 (±2 kJ/mol)**

isomer	ΔH relative to the lowest isomer listed (kJ/mol)
CCc1c(F)nnnc1[N+](=O)[O-]	213.9
CC(=O)c1nnc(NO)nc1F	0.0
Cn1cnc(/C=C(\F)[N+](=O)[O-])n1	115.7